## Reaction thermochemistry (computed, gas phase, 298.15 K, from a machine-learned potential, ±3 kJ/mol)

reaction	ΔH (kJ/mol)	ΔG (kJ/mol)	log10 K
N#Cc1c[nH]c(C(=O)O)n1 + O[N+](=O)[O-] (nitric acid) ⇌ N#Cc1nc(C(=O)O)[nH]c1[N+](=O)[O-] + O (water)	-82.3	-77.1	13.5
N#Cc1c[nH]c(C(=O)O)n1 + O (water) ⇌ NC(=O)c1c[nH]c(C(=O)O)n1	-98.2	-52.1	9.1
N#Cc1c[nH]c(C(=O)O)n1 + CN (methylamine) ⇌ CNC(=O)c1nc(C#N)c[nH]1 + O (water)	-51.7	-50.3	8.8
N#Cc1c[nH]c(C(=O)O)n1 ⇌ N#Cc1c[nH]cn1 + O=C=O (carbon dioxide)	-17.0	-62.2	10.9
N#Cc1c[nH]c(C(=O)O)n1 + CO (methanol) ⇌ COC(=O)c1nc(C#N)c[nH]1 + O (water)	-17.5	-13.5	2.4
N#Cc1c[nH]c(C(=O)O)n1 + ClCl (chlorine) ⇌ N#Cc1nc(C(=O)O)[nH]c1Cl + Cl (hydrogen chloride)	-100.5	-99.0	17.3
N#Cc1c[nH]c(C(=O)O)n1 + C (methane) ⇌ Cc1nc(C#N)c[nH]1 + O=CO (formic acid)	27.7	15.7	-2.8
N#Cc1c[nH]c(C(=O)O)n1 + C (methane) ⇌ C#N (hydrogen cyanide) + Cc1c[nH]c(C(=O)O)n1	18.1	15.0	-2.6
NC(N)c1cc(Br)no1 + C (methane) ⇌ Cc1cc(Br)no1 + NCN	15.1	6.7	-1.2
NC(N)c1cc(Br)no1 + ClCl (chlorine) ⇌ NC(N)c1onc(Br)c1Cl + Cl (hydrogen chloride)	-95.7	-93.5	16.4
NC(N)c1cc(Br)no1 + O[N+](=O)[O-] (nitric acid) ⇌ NC(N)c1onc(Br)c1[N+](=O)[O-] + O (water)	-91.3	-82.6	14.5
NC(N)c1cc(Br)no1 + Cl (hydrogen chloride) ⇌ NC(N)c1cc(Cl)no1 + Br (hydrogen bromide)	4.4	4.4	-0.8
NC(N)c1cc(Br)no1 + ClCl (chlorine) ⇌ NC(N)(Cl)c1cc(Br)no1 + Cl (hydrogen chloride)	-136.1	-131.7	23.1
Cc1nnn(C)n1 + ClCl (chlorine) ⇌ Cc1nnn(CCl)n1 + Cl (hydrogen chloride)	-102.7	-100.0	17.5
Cc1nnn(C)n1 + ClCl (chlorine) ⇌ Cn1nnc(CCl)n1 + Cl (hydrogen chloride)	-101.8	-98.7	17.3
COCCCCCNC(C)=O + C (methane) ⇌ CCCCNC(C)=O + CCOC	13.7	2.1	-0.4
COCCCCCNC(C)=O + C (methane) ⇌ CCCCOC + CCNC(C)=O	15.1	0.1	-0.0
COCCCCCNC(C)=O + O (water) ⇌ CC(=O)O (acetic acid) + COCCCCCN	29.9	20.0	-3.5
COCCCCCNC(C)=O + ClCl (chlorine) ⇌ COCCC(Cl)CCNC(C)=O + Cl (hydrogen chloride)	-133.1	-131.5	23.0
COCCCCCNC(C)=O + ClCl (chlorine) ⇌ COCC(Cl)CCCNC(C)=O + Cl (hydrogen chloride)	-126.5	-122.7	21.5
OCc1ccc(-c2ccccc2)cn1 ⇌ O=Cc1ccc(-c2ccccc2)cn1 + [H][H] (hydrogen)	72.0	36.2	-6.3
OCc1ccc(-c2ccccc2)cn1 + ClCl (chlorine) ⇌ OCc1ccc(-c2ccc(Cl)cc2)cn1 + Cl (hydrogen chloride)	-121.8	-119.5	20.9
OCc1ccc(-c2ccccc2)cn1 + O[N+](=O)[O-] (nitric acid) ⇌ O=[N+]([O-])c1nc(CO)ccc1-c1ccccc1 + O (water)	-104.8	-100.0	17.5
OCc1ccc(-c2ccccc2)cn1 + ClCl (chlorine) ⇌ OCc1cc(Cl)c(-c2ccccc2)cn1 + Cl (hydrogen chloride)	-115.5	-113.2	19.8
OCc1ccc(-c2ccccc2)cn1 + ClCl (chlorine) ⇌ OC(Cl)c1ccc(-c2ccccc2)cn1 + Cl (hydrogen chloride)	-140.5	-136.1	23.8
OCc1ccc(-c2ccccc2)cn1 + O[N+](=O)[O-] (nitric acid) ⇌ O=[N+]([O-])c1ccc(-c2ccc(CO)nc2)cc1 + O (water)	-125.4	-119.2	20.9
N#CCC(O)=CCc1ccccc1 + ClCl (chlorine) ⇌ N#CCC(O)=CCc1cccc(Cl)c1 + Cl (hydrogen chloride)	-117.9	-115.2	20.2
N#CCC(O)=CCc1ccccc1 + O[N+](=O)[O-] (nitric acid) ⇌ N#CCC(O)=CCc1cccc([N+](=O)[O-])c1 + O (water)	-123.5	-116.6	20.4
N#CCC(O)=CCc1ccccc1 + Br (hydrogen bromide) ⇌ N#CCC(O)(Br)CCc1ccccc1	-68.9	-20.0	3.5
N#CCC(O)=CCc1ccccc1 + ClCl (chlorine) ⇌ N#CC(Cl)C(O)=CCc1ccccc1 + Cl (hydrogen chloride)	-88.4	-85.4	15.0
N#CCC(O)=CCc1ccccc1 + C (methane) ⇌ CCC#N + OC=CCc1ccccc1	27.9	17.5	-3.1
N#CCC(O)=CCc1ccccc1 + C=CC=C (1,3-butadiene) ⇌ N#CCC1(O)CC=CCC1Cc1ccccc1	-166.8	-101.7	17.8
N#CCC(O)=CCc1ccccc1 + Br (hydrogen bromide) ⇌ N#CCC(O)C(Br)Cc1ccccc1	-56.4	-9.2	1.6
N#CCC(O)=CCc1ccccc1 + O (water) ⇌ N#CCC(O)C(O)Cc1ccccc1	-40.8	7.6	-1.3